## Computed conformers of O=C(Nc1ncsn1)[C@H]1C[C@]2(C(=O)O)CC[C@H]12 (isolated molecules, atoms numbered as in the SMILES, hydrogens last, ±0.4 kJ/mol)

{"conformer": "1", "shape": "O1-C2-N3-C4 -178°; C2-N3-C4-N5 -179°; O1-C2-C9-C10 -103°; C10-C11-C12-O13 -2°; C11-C12-O14-H23 -177°", "energy_above_the_lowest_kj_per_mol": 0.0}
{"conformer": "2", "shape": "O1-C2-N3-C4 179°; C2-N3-C4-N5 -180°; O1-C2-C9-C10 5°; C10-C11-C12-O13 -12°; C11-C12-O14-H23 -179°", "energy_above_the_lowest_kj_per_mol": 0.3}
{"conformer": "3", "shape": "O1-C2-N3-C4 -170°; C2-N3-C4-N5 9°; O1-C2-C9-C10 -16°; C10-C11-C12-O13 -139°; C11-C12-O14-H23 1°; hydrogen bond O14-H···O1 1.82 Å", "energy_above_the_lowest_kj_per_mol": 0.4}
{"conformer": "4", "shape": "O1-C2-N3-C4 -179°; C2-N3-C4-N5 -179°; O1-C2-C9-C10 2°; C10-C11-C12-O13 145°; C11-C12-O14-H23 -178°", "energy_above_the_lowest_kj_per_mol": 1.2}
{"conformer": "5", "shape": "O1-C2-N3-C4 172°; C2-N3-C4-N5 -13°; O1-C2-C9-C10 -75°; C10-C11-C12-O13 -114°; C11-C12-O14-H23 3°; hydrogen bond O14-H···O1 1.81 Å", "energy_above_the_lowest_kj_per_mol": 2.7}